Effects of one substituent, calculated (isolated molecules, 298.15 K, machine-learned potential, ±2 kJ/mol)

Bond dissociation enthalpy:

| substituent | molecule | product | bond dissociation enthalpy (kJ/mol) |
| --- | --- | --- | --- |
| dimethylamino | CN(C)COC(=O)c1cccc(C(F)(F)F)c1 | CN(C)COC(=O)c1c[c]cc(C(F)(F)F)c1 + [H] | 475.1 |
| carboxy | O=C(O)COC(=O)c1cccc(C(F)(F)F)c1 | O=C(O)COC(=O)c1c[c]cc(C(F)(F)F)c1 + [H] | 475.2 |
| tert-butyl | CC(C)(C)COC(=O)c1cccc(C(F)(F)F)c1 | CC(C)(C)COC(=O)c1c[c]cc(C(F)(F)F)c1 + [H] | 475.2 |
| cyclopropyl | O=C(OCC1CC1)c1cccc(C(F)(F)F)c1 | O=C(OCC1CC1)c1c[c]cc(C(F)(F)F)c1 + [H] | 475.2 |
| methyl | CCOC(=O)c1cccc(C(F)(F)F)c1 | CCOC(=O)c1c[c]cc(C(F)(F)F)c1 + [H] | 475.3 |
| amino | NCOC(=O)c1cccc(C(F)(F)F)c1 | NCOC(=O)c1c[c]cc(C(F)(F)F)c1 + [H] | 475.3 |
| H | COC(=O)c1cccc(C(F)(F)F)c1 | COC(=O)c1c[c]cc(C(F)(F)F)c1 + [H] | 475.6 |
| ethynyl | C#CCOC(=O)c1cccc(C(F)(F)F)c1 | C#CCOC(=O)c1c[c]cc(C(F)(F)F)c1 + [H] | 475.6 |
| formyl | O=CCOC(=O)c1cccc(C(F)(F)F)c1 | O=CCOC(=O)c1c[c]cc(C(F)(F)F)c1 + [H] | 475.7 |
| methoxycarbonyl | COC(=O)COC(=O)c1cccc(C(F)(F)F)c1 | COC(=O)COC(=O)c1c[c]cc(C(F)(F)F)c1 + [H] | 475.7 |
| mercapto | O=C(OCS)c1cccc(C(F)(F)F)c1 | O=C(OCS)c1c[c]cc(C(F)(F)F)c1 + [H] | 475.8 |
| hydroxymethyl | O=C(OCCO)c1cccc(C(F)(F)F)c1 | O=C(OCCO)c1c[c]cc(C(F)(F)F)c1 + [H] | 475.9 |

Deprotonation enthalpy:

| substituent | molecule | product | deprotonation enthalpy (kJ/mol) |
| --- | --- | --- | --- |
| 2-hydroxyethyl | CS(=O)(=O)COCOCCCO | CS(=O)(=O)[CH-]OCOCCCO | 1497.7 |
| dihydroxyboryl | CS(=O)(=O)COCOCB(O)O | CS(=O)(=O)[CH-]OCOCB(O)O | 1502.3 |
| difluoromethyl | CS(=O)(=O)COCOCC(F)F | CS(=O)(=O)[CH-]OCOCC(F)F | 1502.6 |
| fluoro | CS(=O)(=O)COCOCF | CS(=O)(=O)[CH-]OCOCF | 1512.4 |
| propargyl | C#CCCOCOCS(C)(=O)=O | C#CCCOCO[CH-]S(C)(=O)=O | 1519.5 |
| benzyl | CS(=O)(=O)COCOCCc1ccccc1 | CS(=O)(=O)[CH-]OCOCCc1ccccc1 | 1521.8 |
| isopropyl | CC(C)COCOCS(C)(=O)=O | CC(C)COCO[CH-]S(C)(=O)=O | 1529.3 |
| H | COCOCS(C)(=O)=O | COCO[CH-]S(C)(=O)=O | 1532.4 |
| cyclopropyl | CS(=O)(=O)COCOCC1CC1 | CS(=O)(=O)[CH-]OCOCC1CC1 | 1534.8 |

Hydrolysis of the C(=O)-N bond with O:

| substituent | molecule | product | reaction enthalpy (kJ/mol) |
| --- | --- | --- | --- |
| nitro | O=C(O)N([SiH3])[N+](=O)[O-] | O=C(O)O + O=[N+]([O-])N[SiH3] | -25.1 |
| cyano | N#CN([SiH3])C(=O)O | N#CN[SiH3] + O=C(O)O | 0.3 |
| fluoro | O=C(O)N(F)[SiH3] | FN[SiH3] + O=C(O)O | 12.3 |
| tert-butyl | CC(C)(C)N([SiH3])C(=O)O | CC(C)(C)N[SiH3] + O=C(O)O | 13.0 |
| 4-methoxyphenyl | COc1ccc(N([SiH3])C(=O)O)cc1 | COc1ccc(N[SiH3])cc1 + O=C(O)O | 16.5 |
| H | O=C(O)N[SiH3] | N[SiH3] + O=C(O)O | 28.8 |